Reaction thermochemistry, calculated (isolated molecules, 298.15 K, ±3 kJ/mol):

reaction: reaction enthalpy (kJ/mol) | ΔG (kJ/mol)
C#Cc1cocc1SC + hydrogen peroxide (OO) → C#Cc1cocc1S(C)=O + water (O): -206.9 | -200.0
C#Cc1cocc1SC + nitric acid (O[N+](=O)[O-]) → C#Cc1coc([N+](=O)[O-])c1SC + water (O): -92.1 | -85.9
C#Cc1cocc1SC + nitric acid (O[N+](=O)[O-]) → C#Cc1c(SC)coc1[N+](=O)[O-] + water (O): -94.7 | -89.3
C#Cc1cocc1SC + chlorine (ClCl) → C#Cc1coc(Cl)c1SC + hydrogen chloride (Cl): -109.0 | -107.3
C#Cc1cocc1SC + hydrogen ([H][H]) → C=Cc1cocc1SC: -172.5 | -133.7
C#Cc1cocc1SC + methane (C) → acetylene (C#C) + CSc1cocc1C: 32.0 | 31.4
C#Cc1cocc1SC + chlorine (ClCl) → C#Cc1cocc1SCCl + hydrogen chloride (Cl): -114.0 | -110.6
C#Cc1cocc1SC + chlorine (ClCl) → C#Cc1c(SC)coc1Cl + hydrogen chloride (Cl): -110.5 | -108.8
N#CC1CCCO1 + methane (C) → hydrogen cyanide (C#N) + CC1CCCO1: 20.8 | 19.9
N#CC1CCCO1 + chlorine (ClCl) → N#CC1(Cl)CCCO1 + hydrogen chloride (Cl): -123.4 | -120.3
N#CC1CCCO1 + chlorine (ClCl) → N#CC1CC(Cl)CO1 + hydrogen chloride (Cl): -119.8 | -115.9
N#CC1CCCO1 + water (O) → NC(=O)C1CCCO1: -94.8 | -45.8